Vibrations (calculated, gas phase, harmonic)

**O=C[C@H]1O[C@@H]1F, C3H3FO2**

Frequencies (harmonic, cm-1): 106, 236, 252, 427, 507, 566, 823, 940, 999, 1089, 1131, 1163, 1174, 1250, 1330, 1402, 1474, 1785, 2954, 3182, 3186
Zero-point energy: 155 kJ/mol
Entropy at 298.15 K (vibrations below 60 cm^-1 counted as 60): 315.8 J/(mol K)
Rotational constants (GHz): 11.048, 2.057, 1.877

**COC(=O)[C@]1(S)SCCC[C@H]1[C@H](C)[C@](C)(C[N+](=O)[O-])OC(F)(F)F, C13H20F3NO5S2**

Frequencies (harmonic, cm-1): 26, 37, 40, 48, 58, 71, 102, 107, 125, 142, 153, 164, 176, 179, 188, 208, 211, 227, 240, 247, 250, 276, 290, 311, 314, 326, 338, 344, 352, 359, 373, 395, 416, 425, 470, 490, 495, 554, 574, 588, 624, 642, 644, 677, 700, 711, 751, 764, 789, 823, 835, 862, 874, 885, 898, 918, 920, 957, 975, 980, 996, 1002, 1024, 1044, 1077, 1088, 1093, 1118, 1139, 1158, 1178, 1182, 1187, 1211, 1221, 1225, 1233, 1261, 1263, 1291, 1300, 1318, 1322, 1329, 1342, 1364, 1382, 1391, 1394, 1402, 1410, 1418, 1428, 1466, 1470, 1480, 1484, 1493, 1494, 1507, 1509, 1516, 1517, 1526, 1616, 1792, 2716, 3028, 3047, 3051, 3058, 3062, 3067, 3072, 3077, 3093, 3107, 3114, 3116, 3140, 3142, 3159, 3164, 3166, 3181, 3184
Zero-point energy: 893 kJ/mol
Entropy at 298.15 K (vibrations below 60 cm^-1 counted as 60): 695.7 J/(mol K)
Rotational constants (GHz): 0.338, 0.153, 0.128

**COC(=O)[C@]1(S)SCCC[C@H]1[C@H](C)[C@@](C)(C[N+](=O)[O-])OC(F)(F)F, C13H20F3NO5S2**

Frequencies (harmonic, cm-1): 30, 41, 50, 54, 66, 72, 82, 100, 107, 121, 149, 165, 169, 174, 182, 193, 196, 203, 217, 245, 259, 279, 287, 292, 315, 321, 332, 335, 345, 360, 386, 401, 418, 431, 478, 486, 502, 516, 563, 579, 622, 625, 670, 702, 704, 738, 748, 768, 802, 826, 843, 868, 876, 888, 907, 919, 937, 948, 963, 980, 1004, 1012, 1034, 1058, 1073, 1075, 1099, 1125, 1142, 1162, 1182, 1186, 1192, 1207, 1220, 1227, 1234, 1245, 1276, 1288, 1298, 1308, 1322, 1341, 1351, 1367, 1378, 1390, 1402, 1408, 1419, 1424, 1438, 1467, 1470, 1476, 1484, 1491, 1496, 1504, 1507, 1514, 1515, 1526, 1616, 1784, 2713, 3029, 3042, 3048, 3054, 3069, 3069, 3072, 3076, 3076, 3091, 3107, 3110, 3127, 3138, 3151, 3157, 3177, 3182, 3186
Zero-point energy: 893 kJ/mol
Entropy at 298.15 K (vibrations below 60 cm^-1 counted as 60): 702.7 J/(mol K)
Rotational constants (GHz): 0.336, 0.161, 0.152

**COC(=O)[C@]1(S)SCCC[C@H]1[C@@H](C)[C@@](C)(C[N+](=O)[O-])OC(F)(F)F, C13H20F3NO5S2**

Frequencies (harmonic, cm-1): 16, 32, 35, 49, 60, 63, 92, 106, 116, 130, 141, 161, 174, 175, 203, 209, 212, 229, 238, 244, 260, 266, 280, 288, 313, 315, 330, 343, 349, 368, 385, 410, 422, 429, 466, 475, 482, 529, 564, 591, 619, 628, 647, 676, 696, 710, 765, 770, 795, 822, 834, 860, 867, 887, 914, 917, 936, 951, 974, 981, 994, 1008, 1029, 1062, 1074, 1095, 1104, 1112, 1151, 1158, 1165, 1183, 1186, 1191, 1222, 1228, 1237, 1251, 1280, 1299, 1305, 1322, 1329, 1332, 1348, 1369, 1388, 1389, 1394, 1401, 1415, 1423, 1436, 1464, 1479, 1481, 1484, 1496, 1499, 1500, 1503, 1507, 1520, 1542, 1613, 1771, 2724, 3026, 3029, 3031, 3054, 3067, 3068, 3072, 3078, 3081, 3113, 3114, 3120, 3141, 3154, 3158, 3168, 3178, 3188, 3188
Zero-point energy: 893 kJ/mol
Entropy at 298.15 K (vibrations below 60 cm^-1 counted as 60): 700.3 J/(mol K)
Rotational constants (GHz): 0.277, 0.182, 0.135

**OB(O)[C@H]1CC[C@H](C2CC2)C1, C8H15BO2**

Frequencies (harmonic, cm-1): 8, 18, 81, 113, 161, 195, 235, 282, 316, 408, 445, 497, 527, 541, 582, 599, 677, 764, 784, 829, 834, 880, 907, 931, 934, 952, 980, 992, 1013, 1028, 1036, 1047, 1071, 1076, 1126, 1131, 1136, 1144, 1202, 1224, 1237, 1255, 1266, 1292, 1302, 1320, 1334, 1346, 1356, 1416, 1420, 1442, 1473, 1491, 1498, 1509, 1519, 3006, 3008, 3023, 3031, 3050, 3089, 3095, 3107, 3137, 3140, 3146, 3225, 3238, 3853, 3892
Zero-point energy: 599 kJ/mol
Entropy at 298.15 K (vibrations below 60 cm^-1 counted as 60): 438.0 J/(mol K)
Rotational constants (GHz): 2.621, 0.520, 0.470

**O=C(O)c1cc(Cl)cc(S)c1F, C7H4ClFO2S**

Frequencies (harmonic, cm-1): 23, 88, 131, 140, 163, 184, 199, 308, 354, 359, 366, 388, 423, 470, 573, 613, 624, 655, 717, 742, 797, 851, 894, 897, 926, 952, 1123, 1157, 1211, 1243, 1269, 1308, 1385, 1452, 1491, 1619, 1636, 1794, 2736, 3203, 3229, 3766
Zero-point energy: 254 kJ/mol
Entropy at 298.15 K (vibrations below 60 cm^-1 counted as 60): 441.7 J/(mol K)
Rotational constants (GHz): 0.731, 0.638, 0.341